## Enthalpies of isomers, computed (gas phase, 298.15 K, ±2 kJ/mol)

### C3H6F3OP

isomer: enthalpy above the lowest of these (kJ/mol)
- COC[P@@H]C(F)(F)F: 91
- C[P@@H]COC(F)(F)F: 0
- OC[P@@H]CC(F)(F)F: 9

### C11H8N2O2

- O=C(O)c1ccc(-c2ccccc2)nn1: 95
- O=C(O)c1ccnc(-c2ccccc2)n1: 0
- O=C(O)c1nccc(-c2ccccc2)n1: 16
- COc1cc2cc3nocc3cc2cn1: 270
- O=C(O)c1cnc(-c2ccccc2)nc1: 2
- O=C(Oc1ccnnc1)c1ccccc1: 165